## Geometry and vibrations of CS[C@@]1(C)CCCC[C@@H](Cl)[C@H](Br)C1, C10H18BrClS (calculated, isolated molecules, Å, at the energy minimum)

31
CS[C@@]1(C)CCCC[C@@H](Cl)[C@H](Br)C1 C10H18BrClS
C -2.796 -0.843 1.774
S -2.367 -0.152 0.166
C -0.744 -0.924 -0.196
C -0.906 -2.436 -0.341
C -0.340 -0.365 -1.573
C -0.118 1.149 -1.703
C 1.348 1.579 -1.707
C 2.223 1.011 -0.597
C 1.845 1.338 0.843
Cl 1.868 3.118 1.073
C 0.510 0.781 1.328
Br 0.463 0.954 3.288
C 0.258 -0.678 0.946
H -3.769 -0.424 2.019
H -2.884 -1.926 1.738
H -2.087 -0.543 2.543
H -1.622 -2.670 -1.126
H 0.055 -2.888 -0.598
H -1.248 -2.893 0.587
H 0.560 -0.900 -1.892
H -1.129 -0.672 -2.263
H -0.557 1.484 -2.643
H -0.672 1.678 -0.928
H 1.401 2.668 -1.683
H 1.797 1.266 -2.652
H 2.278 -0.076 -0.685
H 3.241 1.375 -0.741
H 2.629 0.958 1.496
H -0.318 1.409 1.016
H 1.201 -1.169 0.693
H -0.118 -1.208 1.818

Frequencies (harmonic, cm-1): 44, 74, 81, 100, 145, 170, 190, 199, 233, 255, 261, 268, 272, 282, 342, 355, 396, 403, 419, 460, 516, 566, 607, 670, 740, 752, 780, 799, 842, 870, 919, 950, 975, 981, 988, 1007, 1019, 1044, 1092, 1111, 1119, 1138, 1154, 1191, 1197, 1217, 1240, 1253, 1283, 1304, 1314, 1330, 1354, 1360, 1374, 1384, 1393, 1403, 1412, 1415, 1471, 1478, 1487, 1490, 1493, 1501, 1505, 1513, 1517, 3016, 3027, 3032, 3039, 3045, 3050, 3054, 3069, 3081, 3087, 3092, 3100, 3101, 3106, 3128, 3137, 3142, 3151
Zero-point energy: 699.4 kJ/mol
Entropy at 298.15 K (vibrations below 60 cm^-1 counted as 60): 509.7 J/(mol K)
Rotational constants (GHz): 0.539, 0.415, 0.278